# Calculated bond dissociation enthalpy by substituent (isolated molecules, 298.15 K, ±0.6 kcal/mol)

{"substituent": "phenyl", "molecule": "CC(C)(C)c1cnc(-c2ccccc2)cn1", "product": "CC(C)(C)c1cnc(-c2ccccc2)[c]n1 + [H]", "bond_dissociation_enthalpy_kcal_per_mol": 104.6}
{"substituent": "tert-butyl", "molecule": "CC(C)(C)c1cnc(C(C)(C)C)cn1", "product": "CC(C)(C)c1[c]nc(C(C)(C)C)cn1 + [H]", "bond_dissociation_enthalpy_kcal_per_mol": 105.3}
{"substituent": "vinyl", "molecule": "C=Cc1cnc(C(C)(C)C)cn1", "product": "C=Cc1[c]nc(C(C)(C)C)cn1 + [H]", "bond_dissociation_enthalpy_kcal_per_mol": 105.7}
{"substituent": "cyclopropyl", "molecule": "CC(C)(C)c1cnc(C2CC2)cn1", "product": "CC(C)(C)c1cnc(C2CC2)[c]n1 + [H]", "bond_dissociation_enthalpy_kcal_per_mol": 106.2}
{"substituent": "mercapto", "molecule": "CC(C)(C)c1cnc(S)cn1", "product": "CC(C)(C)c1cnc(S)[c]n1 + [H]", "bond_dissociation_enthalpy_kcal_per_mol": 106.4}
{"substituent": "H", "molecule": "CC(C)(C)c1cnccn1", "product": "CC(C)(C)c1cnc[c]n1 + [H]", "bond_dissociation_enthalpy_kcal_per_mol": 106.6}
{"substituent": "hydroxy", "molecule": "CC(C)(C)c1cnc(O)cn1", "product": "CC(C)(C)c1cnc(O)[c]n1 + [H]", "bond_dissociation_enthalpy_kcal_per_mol": 107.1}
{"substituent": "acetoxy", "molecule": "CC(=O)Oc1cnc(C(C)(C)C)cn1", "product": "CC(=O)Oc1[c]nc(C(C)(C)C)cn1 + [H]", "bond_dissociation_enthalpy_kcal_per_mol": 107.2}
{"substituent": "fluoro", "molecule": "CC(C)(C)c1cnc(F)cn1", "product": "CC(C)(C)c1cnc(F)[c]n1 + [H]", "bond_dissociation_enthalpy_kcal_per_mol": 107.4}
{"substituent": "trifluoromethyl", "molecule": "CC(C)(C)c1cnc(C(F)(F)F)cn1", "product": "CC(C)(C)c1cnc(C(F)(F)F)[c]n1 + [H]", "bond_dissociation_enthalpy_kcal_per_mol": 107.8}
{"substituent": "chloro", "molecule": "CC(C)(C)c1cnc(Cl)cn1", "product": "CC(C)(C)c1cnc(Cl)[c]n1 + [H]", "bond_dissociation_enthalpy_kcal_per_mol": 107.8}
{"substituent": "carboxy", "molecule": "CC(C)(C)c1cnc(C(=O)O)cn1", "product": "CC(C)(C)c1cnc(C(=O)O)[c]n1 + [H]", "bond_dissociation_enthalpy_kcal_per_mol": 109.2}

{"substituent": "carboxy", "molecule": "C=CCC(=O)C(O)C(=O)O", "product": "C=C[CH]C(=O)C(O)C(=O)O + [H]", "bond_dissociation_enthalpy_kcal_per_mol": 79.9}
{"substituent": "propargyl", "molecule": "C#CCC(O)C(=O)CC=C", "product": "C#CCC(O)C(=O)[CH]C=C + [H]", "bond_dissociation_enthalpy_kcal_per_mol": 80.1}
{"substituent": "H", "molecule": "C=CCC(=O)CO", "product": "C=C[CH]C(=O)CO + [H]", "bond_dissociation_enthalpy_kcal_per_mol": 80.1}
{"substituent": "4-methoxyphenyl", "molecule": "C=CCC(=O)C(O)c1ccc(OC)cc1", "product": "C=C[CH]C(=O)C(O)c1ccc(OC)cc1 + [H]", "bond_dissociation_enthalpy_kcal_per_mol": 80.1}
{"substituent": "phenoxy", "molecule": "C=CCC(=O)C(O)Oc1ccccc1", "product": "C=C[CH]C(=O)C(O)Oc1ccccc1 + [H]", "bond_dissociation_enthalpy_kcal_per_mol": 80.3}
{"substituent": "4-chlorophenyl", "molecule": "C=CCC(=O)C(O)c1ccc(Cl)cc1", "product": "C=C[CH]C(=O)C(O)c1ccc(Cl)cc1 + [H]", "bond_dissociation_enthalpy_kcal_per_mol": 80.4}
{"substituent": "dimethylamino", "molecule": "C=CCC(=O)C(O)N(C)C", "product": "C=C[CH]C(=O)C(O)N(C)C + [H]", "bond_dissociation_enthalpy_kcal_per_mol": 80.7}

{"substituent": "bromo", "molecule": "CCCCCBr", "product": "CCC[CH]CBr + [H]", "bond_dissociation_enthalpy_kcal_per_mol": 95.9}
{"substituent": "hydroxymethyl", "molecule": "CCCCCCO", "product": "CCC[CH]CCO + [H]", "bond_dissociation_enthalpy_kcal_per_mol": 98.8}
{"substituent": "acetyl", "molecule": "CCCCCC(C)=O", "product": "CCC[CH]CC(C)=O + [H]", "bond_dissociation_enthalpy_kcal_per_mol": 99.2}
{"substituent": "carbamoyl", "molecule": "CCCCCC(N)=O", "product": "CCC[CH]CC(N)=O + [H]", "bond_dissociation_enthalpy_kcal_per_mol": 99.5}
{"substituent": "acetoxy", "molecule": "CCCCCOC(C)=O", "product": "CCC[CH]COC(C)=O + [H]", "bond_dissociation_enthalpy_kcal_per_mol": 99.5}
{"substituent": "nitro", "molecule": "CCCCC[N+](=O)[O-]", "product": "CCC[CH]C[N+](=O)[O-] + [H]", "bond_dissociation_enthalpy_kcal_per_mol": 99.6}
{"substituent": "methoxycarbonyl", "molecule": "CCCCCC(=O)OC", "product": "CCC[CH]CC(=O)OC + [H]", "bond_dissociation_enthalpy_kcal_per_mol": 99.7}
{"substituent": "trifluoromethyl", "molecule": "CCCCCC(F)(F)F", "product": "CCC[CH]CC(F)(F)F + [H]", "bond_dissociation_enthalpy_kcal_per_mol": 99.7}
{"substituent": "nitrooxy", "molecule": "CCCCCO[N+](=O)[O-]", "product": "CCC[CH]CO[N+](=O)[O-] + [H]", "bond_dissociation_enthalpy_kcal_per_mol": 99.8}
{"substituent": "fluoro", "molecule": "CCCCCF", "product": "CCC[CH]CF + [H]", "bond_dissociation_enthalpy_kcal_per_mol": 99.8}
{"substituent": "methoxy", "molecule": "CCCCCOC", "product": "CCC[CH]COC + [H]", "bond_dissociation_enthalpy_kcal_per_mol": 99.9}
{"substituent": "cyano", "molecule": "CCCCCC#N", "product": "CCC[CH]CC#N + [H]", "bond_dissociation_enthalpy_kcal_per_mol": 100.3}